Deprotonation enthalpies, calculated (gas phase, 298.15 K, machine-learned potential, ±2 kJ/mol)

N#CCN=CCC1CC1:

ion formed: atom, deprotonation enthalpy (kJ/mol)
N#C[CH-]N=CCC1CC1: C, 1486

CC(=O)OC(N)C(=O)OCBr:

CC(=O)O[C-](N)C(=O)OCBr: C, 1482
[CH2-]C(=O)OC(N)C(=O)OCBr: C, 1493

CC(=O)CC(C)(C)C1CC1:

CC(=O)[CH-]C(C)(C)C1CC1: C, 1513
[CH2-]C(=O)CC(C)(C)C1CC1: C, 1530

C=CC1CC(C(=O)OC)OC1=O:

C=C[C-]1CC(C(=O)OC)OC1=O: C, 1450
C=CC1C[C-](C(=O)OC)OC1=O: C, 1515

O=Cc1ccc(Cl)[nH]1:

O=Cc1ccc(Cl)[n-]1: N, 1397

NC(=O)CNC(=O)NCCc1ccccc1:

NC(=O)C[N-]C(=O)NCCc1ccccc1: N, 1449
NC(=O)CNC(=O)[N-]CCc1ccccc1: N, 1455
[NH-]C(=O)CNC(=O)NCCc1ccccc1: N, 1474
NC(=O)[CH-]NC(=O)NCCc1ccccc1: C, 1502